Computed conformers of CC(=O)CCC(=O)OO (isolated molecules, atoms numbered as in the SMILES, hydrogens last, ±0.1 kcal/mol)

conformer,shape,energy above the lowest (kcal/mol)
1,C1-C2-C4-C5 171°; C2-C4-C5-C6 -65°; C4-C5-C6-O7 -22°; C5-C6-O8-O9 177°; C6-O8-O9-H17 3°; hydrogen bond O9-H···O7 1.84 Å,0.00
2,C1-C2-C4-C5 179°; C2-C4-C5-C6 177°; C4-C5-C6-O7 -13°; C5-C6-O8-O9 179°; C6-O8-O9-H17 1°; hydrogen bond O9-H···O7 1.84 Å,1.01
3,C1-C2-C4-C5 -173°; C2-C4-C5-C6 62°; C4-C5-C6-O7 -158°; C5-C6-O8-O9 178°; C6-O8-O9-H17 1°; hydrogen bond O9-H···O7 1.83 Å,1.14